Bond strengths (computed, isolated molecules, 298.15 K, some bonds left out, ±0.4 kcal/mol)

O=C(O)N1C=CCC1

| bond | radicals formed | bond dissociation enthalpy (kcal/mol) |
| --- | --- | --- |
| C-H | O=C(O)N1C=C[CH]C1 + [H] | 81.1 |
| C-N | O=[C]O + C1=C[N]CC1 | 81.8 |
| C-H | O=C(O)N1[CH]CC=C1 + [H] | 91.6 |
| C-O | O=[C]N1C=CCC1 + [OH] | 108.5 |

O=CN1C=CCC1

| bond | radicals formed | bond dissociation enthalpy (kcal/mol) |
| --- | --- | --- |
| C-N | [CH]=O + C1=C[N]CC1 | 78.4 |
| C-H | O=CN1C=C[CH]C1 + [H] | 81.1 |
| C-H | O=CN1[CH]CC=C1 + [H] | 90.8 |
| C-H | O=[C]N1C=CCC1 + [H] | 94.3 |
| C-H | O=CN1C=[C]CC1 + [H] | 117.9 |

OB(O)N1C=CCC1

| bond | radicals formed | bond dissociation enthalpy (kcal/mol) |
| --- | --- | --- |
| C-H | OB(O)N1C=C[CH]C1 + [H] | 80.6 |
| C-H | OB(O)N1[CH]CC=C1 + [H] | 89.4 |
| O-H | [O]B(O)N1C=CCC1 + [H] | 103.7 |
| B-N | O[B]O + C1=C[N]CC1 | 104.7 |
| C-H | OB(O)N1[C]=CCC1 + [H] | 114.4 |
| C-H | OB(O)N1C=[C]CC1 + [H] | 118.1 |
| B-O | [OH] + O[B]N1C=CCC1 | 145.6 |

OCCN1C=CCC1

| bond | radicals formed | bond dissociation enthalpy (kcal/mol) |
| --- | --- | --- |
| C-N | [CH2]CO + C1=C[N]CC1 | 67.2 |
| C-C | [CH2]O + [CH2]N1C=CCC1 | 78.8 |
| C-H | OCCN1C=C[CH]C1 + [H] | 81.8 |
| C-H | OCCN1[CH]CC=C1 + [H] | 90.5 |
| C-H | OC[CH]N1C=CCC1 + [H] | 90.7 |
| C-H | O[CH]CN1C=CCC1 + [H] | 93.7 |
| C-O | [OH] + [CH2]CN1C=CCC1 | 95.4 |
| O-H | [O]CCN1C=CCC1 + [H] | 103.4 |
| C-H | OCCN1[C]=CCC1 + [H] | 115.4 |
| C-H | OCCN1C=[C]CC1 + [H] | 116.4 |

ON1C=CCC1

| bond | radicals formed | bond dissociation enthalpy (kcal/mol) |
| --- | --- | --- |
| N-O | [OH] + C1=C[N]CC1 | 45.5 |
| O-H | [O]N1C=CCC1 + [H] | 69.9 |
| C-H | ON1C=C[CH]C1 + [H] | 83.6 |
| C-H | ON1[CH]CC=C1 + [H] | 93.7 |
| C-H | ON1C=[C]CC1 + [H] | 116.1 |
| C-H | ON1[C]=CCC1 + [H] | 116.6 |

SN1C=CCC1

| bond | radicals formed | bond dissociation enthalpy (kcal/mol) |
| --- | --- | --- |
| N-S | [SH] + C1=C[N]CC1 | 46.5 |
| S-H | [S]N1C=CCC1 + [H] | 67.3 |
| C-H | SN1C=C[CH]C1 + [H] | 82.3 |
| C-H | SN1[CH]CC=C1 + [H] | 91.6 |
| C-H | SN1C=[C]CC1 + [H] | 116.7 |
| C-H | SN1[C]=CCC1 + [H] | 117.3 |

C#CC1COC1=O

| bond | radicals formed | bond dissociation enthalpy (kcal/mol) |
| --- | --- | --- |
| C-H | C#C[C]1COC1=O + [H] | 87.8 |
| C-H | C#CC1[CH]OC1=O + [H] | 102.3 |
| C-C | [C]#C + O=C1[CH]CO1 | 122.1 |
| C-H | [C]#CC1COC1=O + [H] | 134.1 |

C#CCC1COC1=O

| bond | radicals formed | bond dissociation enthalpy (kcal/mol) |
| --- | --- | --- |
| C-C | C#C[CH2] + O=C1[CH]CO1 | 78.3 |
| C-H | C#C[CH]C1COC1=O + [H] | 89.3 |
| C-H | C#CC[C]1COC1=O + [H] | 97.8 |
| C-H | C#CCC1[CH]OC1=O + [H] | 101.9 |
| C-C | [C]#C + [CH2]C1COC1=O | 124.3 |
| C-H | [C]#CCC1COC1=O + [H] | 133.6 |